## Reaction energies, computed (gas phase, 298.15 K, machine-learned potential, ±3 kJ/mol)

{"reaction": "CN=C(C)c1ncccc1CO + O ⇌ CC(=O)c1ncccc1CO + CN", "type": "reverse of the imine formation with methylamine", "heat_of_reaction_kj_per_mol": 10.8, "delta_g_kj_per_mol": 6.0}
{"reaction": "CC(O)c1ncccc1CO ⇌ CC(=O)c1ncccc1CO + [H][H]", "type": "reverse of the hydrogenation of the C=O bond", "heat_of_reaction_kj_per_mol": 52.0, "delta_g_kj_per_mol": 16.6}
{"reaction": "CSc1cc(C(Br)CBr)n[nH]1 ⇌ C=Cc1cc(SC)[nH]n1 + BrBr", "type": "reverse of the addition of bromine to the C=C bond", "heat_of_reaction_kj_per_mol": 108.7, "delta_g_kj_per_mol": 60.7}
{"reaction": "CSc1cc(CCO)n[nH]1 ⇌ C=Cc1cc(SC)[nH]n1 + O", "type": "reverse of the addition of water to the C=C bond", "heat_of_reaction_kj_per_mol": 35.4, "delta_g_kj_per_mol": -13.3}